Computed bond dissociation enthalpies (isolated molecules, 298.15 K, from a machine-learned potential, ±1.8 kJ/mol)

CC(=C=O)CC(=O)O

bond: radicals formed, bond dissociation enthalpy (kJ/mol)
C-C: [CH2]C(C)=C=O + O=[C]O, 335.6
C-H: CC(=C=O)[CH]C(=O)O + hydrogen atom ([H]), 340.8
C-C: C[C]=C=O + [CH2]C(=O)O, 353.2
C-C: methyl radical ([CH3]) + O=C=[C]CC(=O)O, 379.3
C-H: [CH2]C(=C=O)CC(=O)O + hydrogen atom ([H]), 382.1
C-O: CC(=C=O)C[C]=O + hydroxyl radical ([OH]), 454.7
O-H: CC(=C=O)CC([O])=O + hydrogen atom ([H]), 457.1

CC(=C=O)CCl

C-Cl: [CH2]C(C)=C=O + chlorine atom ([Cl]), 305.9
C-C: C[C]=C=O + [CH2]Cl, 368.3
C-H: CC(=C=O)[CH]Cl + hydrogen atom ([H]), 372.6
C-H: [CH2]C(=C=O)CCl + hydrogen atom ([H]), 384.2
C-C: methyl radical ([CH3]) + O=C=[C]CCl, 385.7

CC(=C=O)CF

C-C: methyl radical ([CH3]) + O=C=[C]CF, 382.6
C-C: C[C]=C=O + [CH2]F, 383.7
C-H: [CH2]C(=C=O)CF + hydrogen atom ([H]), 383.7
C-H: CC(=C=O)[CH]F + hydrogen atom ([H]), 389.9
C-F: [CH2]C(C)=C=O + fluorine atom ([F]), 425.2